Vibrations (computed, isolated molecules, harmonic):

CC(=O)N[C@@]1(C#N)[C@@H](C(F)(F)F)C[C@@H](OCF)[C@@H]2C[C@@H]21, C12H14F4N2O2

Harmonic vibrations (cm^-1): 22, 39, 48, 55, 78, 91, 94, 101, 131, 136, 148, 169, 219, 239, 249, 291, 295, 320, 327, 350, 390, 422, 438, 454, 474, 516, 542, 557, 569, 594, 619, 621, 632, 694, 719, 771, 815, 853, 865, 916, 961, 976, 990, 1013, 1016, 1036, 1059, 1061, 1065, 1072, 1080, 1127, 1130, 1150, 1158, 1187, 1197, 1203, 1217, 1239, 1246, 1250, 1291, 1300, 1307, 1324, 1348, 1368, 1390, 1403, 1406, 1413, 1440, 1452, 1478, 1496, 1497, 1510, 1532, 1546, 1767, 2288, 2996, 3042, 3057, 3069, 3078, 3135, 3138, 3139, 3151, 3164, 3190, 3220, 3236, 3647
Zero-point energy: 683 kJ/mol
Entropy at 298.15 K (vibrations below 60 cm^-1 counted as 60): 601.0 J/(mol K)
Rotational constants (GHz): 0.439, 0.263, 0.222

CC(=O)N[C@@]1(C#N)[C@@H](C(F)(F)F)C[C@@H](OCF)[C@H]2C[C@@H]21, C12H14F4N2O2

Harmonic vibrations (cm^-1): 42, 54, 61, 71, 74, 90, 96, 114, 117, 125, 164, 175, 183, 228, 263, 287, 294, 309, 329, 347, 390, 404, 431, 446, 503, 511, 547, 568, 582, 609, 614, 628, 644, 675, 702, 752, 784, 853, 898, 909, 935, 965, 992, 1001, 1020, 1025, 1042, 1060, 1066, 1070, 1093, 1118, 1131, 1148, 1165, 1178, 1201, 1204, 1213, 1217, 1251, 1274, 1295, 1311, 1319, 1325, 1357, 1362, 1394, 1396, 1405, 1413, 1447, 1453, 1478, 1497, 1498, 1505, 1534, 1548, 1763, 2292, 3049, 3056, 3057, 3068, 3077, 3120, 3134, 3134, 3136, 3150, 3168, 3196, 3231, 3639
Zero-point energy: 682 kJ/mol
Entropy at 298.15 K (vibrations below 60 cm^-1 counted as 60): 600.9 J/(mol K)
Rotational constants (GHz): 0.476, 0.244, 0.234

CC(=O)N[C@@]1(C#N)[C@@H]2C[C@@H]2[C@@H](OCF)C[C@@H]1C(F)(F)F, C12H14F4N2O2

Harmonic vibrations (cm^-1): 23, 41, 48, 53, 71, 87, 92, 109, 118, 130, 146, 185, 218, 229, 272, 279, 303, 333, 343, 386, 401, 430, 451, 458, 478, 510, 541, 566, 580, 582, 597, 624, 666, 700, 730, 767, 807, 845, 874, 900, 950, 965, 984, 1002, 1010, 1023, 1033, 1050, 1060, 1069, 1101, 1126, 1143, 1151, 1156, 1160, 1174, 1194, 1205, 1217, 1248, 1253, 1296, 1303, 1312, 1334, 1362, 1374, 1396, 1406, 1406, 1415, 1437, 1446, 1477, 1491, 1496, 1513, 1536, 1540, 1756, 2290, 3050, 3056, 3057, 3070, 3099, 3126, 3132, 3146, 3152, 3168, 3174, 3206, 3237, 3636
Zero-point energy: 683 kJ/mol
Entropy at 298.15 K (vibrations below 60 cm^-1 counted as 60): 599.9 J/(mol K)
Rotational constants (GHz): 0.426, 0.274, 0.253

NCC(=O)/C=C/[C@@H]1CO1, C6H9NO2

Harmonic vibrations (cm^-1): 46, 59, 108, 117, 140, 191, 226, 292, 383, 424, 550, 580, 724, 806, 830, 868, 917, 924, 957, 969, 1006, 1058, 1091, 1101, 1165, 1169, 1173, 1175, 1273, 1301, 1323, 1389, 1394, 1428, 1462, 1524, 1679, 1691, 1759, 3030, 3069, 3114, 3142, 3171, 3182, 3216, 3507, 3581
Zero-point energy: 384 kJ/mol
Entropy at 298.15 K (vibrations below 60 cm^-1 counted as 60): 412.3 J/(mol K)
Rotational constants (GHz): 5.041, 0.664, 0.615

NCC(=O)/C=C\[C@@H]1CO1, C6H9NO2

Harmonic vibrations (cm^-1): 35, 62, 72, 140, 168, 230, 262, 317, 344, 429, 552, 590, 717, 762, 829, 847, 902, 920, 940, 957, 1012, 1081, 1093, 1132, 1159, 1170, 1175, 1178, 1258, 1270, 1362, 1378, 1395, 1463, 1469, 1526, 1676, 1679, 1751, 3030, 3071, 3110, 3155, 3176, 3205, 3217, 3508, 3582
Zero-point energy: 385 kJ/mol
Entropy at 298.15 K (vibrations below 60 cm^-1 counted as 60): 409.7 J/(mol K)
Rotational constants (GHz): 5.218, 0.704, 0.653

CC(=O)NCOc1ccc(NC(C)=O)cc1, C11H14N2O3

Harmonic vibrations (cm^-1): 19, 30, 36, 45, 60, 73, 91, 119, 136, 184, 201, 300, 304, 354, 367, 395, 424, 449, 475, 507, 516, 529, 602, 613, 627, 629, 641, 661, 723, 778, 832, 857, 862, 913, 961, 975, 988, 1001, 1021, 1032, 1057, 1060, 1071, 1111, 1138, 1164, 1208, 1239, 1254, 1278, 1281, 1321, 1344, 1345, 1404, 1407, 1431, 1449, 1477, 1479, 1497, 1499, 1525, 1548, 1559, 1568, 1645, 1669, 1753, 1755, 3056, 3057, 3088, 3133, 3141, 3145, 3149, 3164, 3167, 3202, 3208, 3256, 3647, 3647
Zero-point energy: 640 kJ/mol
Entropy at 298.15 K (vibrations below 60 cm^-1 counted as 60): 547.3 J/(mol K)
Rotational constants (GHz): 1.182, 0.222, 0.201